Computed conformers (gas phase, atoms numbered as in the SMILES, hydrogens last, ±0.4 kJ/mol):

CC(=O)C/C(O)=C/c1ccncc1

conformer	shape	ΔE (kJ/mol)
1	C1-C2-C4-C5 -132°; C2-C4-C5-O6 -51°; C4-C5-O6-H19 20°; C5-C7-C8-C9 178°; hydrogen bond O6-H···O3 1.86 Å	0.0
2	C1-C2-C4-C5 -39°; C2-C4-C5-O6 -63°; C4-C5-O6-H19 -172°; C5-C7-C8-C9 -142°	13.2
3	C1-C2-C4-C5 76°; C2-C4-C5-O6 -85°; C4-C5-O6-H19 172°; C5-C7-C8-C9 -40°	13.9
4	C1-C2-C4-C5 84°; C2-C4-C5-O6 -75°; C4-C5-O6-H19 -174°; C5-C7-C8-C9 -141°	14.6

CC(=O)C/C(O)=C\c1ccncc1

conformer	shape	ΔE (kJ/mol)
1	C1-C2-C4-C5 142°; C2-C4-C5-O6 46°; C4-C5-O6-H19 -22°; C5-C7-C8-C9 -42°; hydrogen bond O6-H···O3 1.82 Å	0.0
2	C1-C2-C4-C5 -135°; C2-C4-C5-O6 -48°; C4-C5-O6-H19 21°; C5-C7-C8-C9 43°; hydrogen bond O6-H···O3 1.84 Å	0.1
3	C1-C2-C4-C5 138°; C2-C4-C5-O6 57°; C4-C5-O6-H19 -29°; C5-C7-C8-C9 -136°; hydrogen bond O6-H···O3 1.91 Å	1.8
4	C1-C2-C4-C5 90°; C2-C4-C5-O6 -74°; C4-C5-O6-H19 178°; C5-C7-C8-C9 142°	5.3
5	C1-C2-C4-C5 162°; C2-C4-C5-O6 -79°; C4-C5-O6-H19 174°; C5-C7-C8-C9 140°	6.8

NC(=O)c1cc(CF)no1

conformer	shape	ΔE (kJ/mol)
1	H11-N1-C2-O3 2°; N1-C2-C4-C5 180°; C5-C6-C7-F8 -54°	0.0
2	H11-N1-C2-O3 2°; N1-C2-C4-C5 2°; C5-C6-C7-F8 -1°	19.9

CO[C@]1(Cl)C[C@H](F)[C@H](C(F)(F)F)[C@H]2SCCC[C@H]21

conformer	shape	ΔE (kJ/mol)
1	C1-O2-C3-Cl4 68°; C6-C8-C9-F10 34°	0.0
2	C1-O2-C3-Cl4 -69°; C6-C8-C9-F10 -86°	3.8
3	C1-O2-C3-Cl4 67°; C6-C8-C9-F10 60°	8.7
4	C1-O2-C3-Cl4 65°; C6-C8-C9-F10 161°	11.8
5	C1-O2-C3-Cl4 -68°; C6-C8-C9-F10 43°	12.1

CO[C@]1(Cl)C[C@H](F)[C@H](C(F)(F)F)[C@@H]2SCCC[C@@H]21

conformer	shape	ΔE (kJ/mol)
1	C1-O2-C3-Cl4 70°; C6-C8-C9-F10 176°	0.0
2	C1-O2-C3-Cl4 69°; C6-C8-C9-F10 -59°	0.6
3	C1-O2-C3-Cl4 68°; C6-C8-C9-F10 -67°	8.9
4	C1-O2-C3-Cl4 69°; C6-C8-C9-F10 -54°	11.2
5	C1-O2-C3-Cl4 -52°; C6-C8-C9-F10 54°	13.0

CO[C@]1(Cl)C[C@H](F)[C@@H](C(F)(F)F)[C@H]2SCCC[C@H]21

conformer	shape	ΔE (kJ/mol)
1	C1-O2-C3-Cl4 66°; C6-C8-C9-F10 -76°; O2 on C3 equatorial; Cl4 on C3 axial; F7 on C6 equatorial; C9 on C8 equatorial; S14 on C13 axial; C17 on C18 equatorial; C8 on C13 equatorial; C3 on C18 axial	0.0
2	C1-O2-C3-Cl4 64°; C6-C8-C9-F10 55°	4.5
3	C1-O2-C3-Cl4 66°; C6-C8-C9-F10 45°	10.4
4	C1-O2-C3-Cl4 -56°; C6-C8-C9-F10 55°	14.3
5	C1-O2-C3-Cl4 -54°; C6-C8-C9-F10 44°; O2 on C3 equatorial; Cl4 on C3 axial; F7 on C6 equatorial; C9 on C8 equatorial; S14 on C13 axial; C17 on C18 equatorial; C8 on C13 equatorial; C3 on C18 axial	18.7